A distorted molecule, calculated positions (Å) and forces (eV/Å, ±0.009). Atoms in the order of the SMILES, hydrogens last

## COC[C@H](S)Br

Energy above the relaxed shape: 4.457 eV

Positions:
C1 0.594 -1.857 -0.358
O2 0.501 -0.433 -0.180
C3 -0.469 -0.051 0.543
C4 -0.170 1.480 0.276
S5 -0.070 2.336 -1.323
Br6 0.953 2.195 1.518
H7 -0.195 -2.303 -0.831
H8 0.367 -2.135 0.810
H9 1.359 -2.332 -0.559
H10 -0.691 -0.102 1.652
H11 -1.544 -0.134 -0.158
H12 -1.319 2.060 0.729
H13 0.827 1.424 -1.828

Forces:
C1 -7.386 3.830 8.332
O2 6.070 -5.060 -3.462
C3 -6.665 5.927 -1.763
C4 -7.281 2.790 1.800
S5 0.618 -2.025 0.022
Br6 2.419 0.700 1.842
H7 -2.394 -0.381 -1.757
H8 0.652 -0.444 -2.508
H9 8.313 -2.995 -2.382
H10 0.953 -1.069 -1.054
H11 2.190 -0.388 2.335
H12 2.951 -1.619 -1.489
H13 -0.441 0.734 0.086